One bond to hydrogen stretched or pressed, calculated positions (bohr) and forces (hartree/bohr, ±0.00018). Atoms in the order of the SMILES, hydrogens last

| molecule | bond | relaxed length (bohr) | length (bohr) | force on H, away from its neighbour (hartree/bohr) | energy above the relaxed shape (hartree) |
| --- | --- | --- | --- | --- | --- |
| OB(O)c1ccc(-c2cccs2)cc1 | O1–H15 | 1.812 | 1.595 | 0.1769 | 0.0168 |

## OB(O)c1ccc(-c2cccs2)cc1

O1: at (6.019, -5.327, 2.989); force (-0.0832, 0.1127, -0.1018)
B2: at (3.688, -4.694, 3.873); force (-0.0024, 0.0030, -0.0029)
O3: at (2.907, -5.782, 6.082); force (0.0006, 0.0000, -0.0002)
C4: at (2.073, -2.778, 2.307); force (-0.0001, -0.0005, 0.0009)
C5: at (-0.377, -2.070, 3.003); force (0.0002, 0.0001, -0.0006)
C6: at (-1.774, -0.365, 1.581); force (0.0003, -0.0001, -0.0002)
C7: at (-0.758, 0.690, -0.617); force (-0.0003, -0.0001, 0.0001)
C8: at (-2.192, 2.502, -2.141); force (0.0003, 0.0000, 0.0000)
C9: at (-1.273, 4.397, -3.652); force (0.0004, 0.0002, -0.0002)
C10: at (-3.203, 5.811, -4.863); force (-0.0004, -0.0005, 0.0004)
C11: at (-5.566, 4.965, -4.258); force (0.0002, 0.0000, 0.0000)
S12: at (-5.448, 2.454, -2.225); force (0.0000, 0.0003, 0.0000)
C13: at (1.683, -0.018, -1.344); force (-0.0001, 0.0004, -0.0003)
C14: at (3.068, -1.709, 0.100); force (0.0001, -0.0001, 0.0000)
H15: at (6.751, -6.365, 3.954); force (0.0843, -0.1151, 0.1047)
H16: at (1.265, -5.250, 6.621); force (0.0006, -0.0001, -0.0004)
H17: at (-1.243, -2.842, 4.690); force (-0.0002, -0.0001, 0.0004)
H18: at (-3.650, 0.174, 2.191); force (-0.0002, 0.0001, 0.0000)
H19: at (0.720, 4.790, -3.845); force (-0.0003, 0.0000, 0.0000)
H20: at (-2.858, 7.383, -6.112); force (0.0000, 0.0003, -0.0002)
H21: at (-7.361, 5.675, -4.902); force (0.0000, 0.0000, 0.0000)
H22: at (2.473, 0.737, -3.071); force (0.0000, -0.0001, 0.0003)
H23: at (4.950, -2.239, -0.494); force (0.0000, 0.0000, 0.0000)